# Proton affinities (calculated, gas phase, 298.15 K, ±2 kJ/mol)

## N#CC1COC(C(N)=O)C1

ion formed: atom; proton affinity (kJ/mol)
N#CC1COC(C(N)=[OH+])C1: O; 866.5
[NH+]#CC1COC(C(N)=O)C1: N; 824.5

## CC(C)(C)C1CCC(=O)C(C(C)(C)C)C1

CC(C)(C)C1CCC(=[OH+])C(C(C)(C)C)C1: O; 861.6

## C=CC(=O)OCc1ccc(Cl)cc1

C=CC(=[OH+])OCc1ccc(Cl)cc1: O; 843.1
C=CC(=O)[OH+]Cc1ccc(Cl)cc1: O; 763.7